## Reaction thermochemistry, computed (isolated molecules, 298.15 K, ±0.03 eV)

| reaction | reaction enthalpy (eV) | ΔG (eV) |
| --- | --- | --- |
| C=Cc1nccc(C(C)=O)n1 + nitric acid, O[N+](=O)[O-] = C=Cc1nc(C(C)=O)cc([N+](=O)[O-])n1 + water, O | -1.134 | -1.074 |
| C=Cc1nccc(C(C)=O)n1 + hydrogen, [H][H] = C=Cc1nccc(C(C)O)n1 | -0.675 | -0.279 |
| C=Cc1nccc(C(C)=O)n1 + methylamine, CN = C=Cc1nccc(C(C)=NC)n1 + water, O | -0.103 | -0.061 |
| C=Cc1nccc(C(C)=O)n1 + hydrogen, [H][H] = CCc1nccc(C(C)=O)n1 | -1.243 | -0.881 |
| C=Cc1nccc(C(C)=O)n1 + hydrogen bromide, Br = CC(=O)c1ccnc(CCBr)n1 | -0.664 | -0.188 |
| C=Cc1nccc(C(C)=O)n1 + water, O = CC(=O)c1ccnc(C(C)O)n1 | -0.484 | 0.005 |
| C=Cc1nccc(C(C)=O)n1 + water, O = C=Cc1nccc(C(C)(O)O)n1 | -0.243 | 0.278 |
| C=Cc1nccc(C(C)=O)n1 + bromine, BrBr = CC(=O)c1ccnc(C(Br)CBr)n1 | -1.139 | -0.633 |
| OCN1CCOC(Cc2ccccc2)C1 = O=CN1CCOC(Cc2ccccc2)C1 + hydrogen, [H][H] | 0.069 | -0.313 |
| OCN1CCOC(Cc2ccccc2)C1 + nitric acid, O[N+](=O)[O-] = O=[N+]([O-])c1ccc(CC2CN(CO)CCO2)cc1 + water, O | -1.220 | -1.143 |
| OCN1CCOC(Cc2ccccc2)C1 + chlorine, ClCl = OCN1CCOC(Cc2ccccc2Cl)C1 + hydrogen chloride, Cl | -1.291 | -1.247 |
| OCN1CCOC(Cc2ccccc2)C1 + chlorine, ClCl = OCN1CC(Cl)OC(Cc2ccccc2)C1 + hydrogen chloride, Cl | -1.420 | -1.390 |
| OCN1CCOC(Cc2ccccc2)C1 + chlorine, ClCl = OCN1CCOC(Cc2ccc(Cl)cc2)C1 + hydrogen chloride, Cl | -1.278 | -1.246 |
| OCN1CCOC(Cc2ccccc2)C1 + nitric acid, O[N+](=O)[O-] = O=[N+]([O-])c1ccccc1CC1CN(CO)CCO1 + water, O | -1.238 | -1.145 |
| OCN1CCOC(Cc2ccccc2)C1 + methane, C = CC1CN(CO)CCO1 + toluene, Cc1ccccc1 | 0.122 | -0.013 |
| OCN1CCOC(Cc2ccccc2)C1 + chlorine, ClCl = OCN1CCOC(C(Cl)c2ccccc2)C1 + hydrogen chloride, Cl | -1.186 | -1.147 |